Reaction enthalpies from bond strengths, computed (gas phase, 298.15 K, bond dissociation enthalpies in kJ/mol, machine-learned potential, ±2 kJ/mol)

COC(=O)c1cc(C)[nH]n1 + Br -> Cc1cc(Br)n[nH]1 + COC=O: ΔH 57.4 kJ/mol
  broken: C-C in COC(=O)c1cc(C)[nH]n1 463.3, Br-H in Br 364.7
  formed: C-Br in Cc1cc(Br)n[nH]1 354.7, C-H in COC=O 415.9